Computed electron affinities of radicals (isolated molecules, 298.15 K, ±0.6 kcal/mol)

| radical | anion | electron affinity (kcal/mol) |
| --- | --- | --- |
| CC(C)(C)C1CC[C](C(=O)O)C(C(N)=O)C1 | CC(C)(C)C1CC[C-](C(=O)O)C(C(N)=O)C1 | 49.5 |
| CC(C)(C)C1CCC(C(=O)O)[C](C(N)=O)C1 | CC(C)(C)C1CCC(C(=O)O)[C-](C(N)=O)C1 | 54.3 |
| CC(C)(C)C1CCC(C(=O)O)C(C([NH])=O)C1 | CC(C)(C)C1CCC(C(=O)O)C(C([NH-])=O)C1 | 83.2 |
| CC(C)(C)C1CCC(C([O])=O)C(C(N)=O)C1 | CC(C)(C)C1CCC(C(=O)[O-])C(C(N)=O)C1 | 92.5 |